Calculated conformers (isolated molecules, atoms numbered as in the SMILES, hydrogens last, ±0.1 kcal/mol)

ON[C@]12CN[C@@H]1NC[C@H]2Br:

conformer,shape,relative energy (kcal/mol)
1,H11-O1-N2-C3 -129°; O1-N2-C3-C4 -75°,0.00
2,H11-O1-N2-C3 -129°; O1-N2-C3-C4 -64°,1.28
3,H11-O1-N2-C3 122°; O1-N2-C3-C4 -97°,3.52
4,H11-O1-N2-C3 122°; O1-N2-C3-C4 -102°,4.17
5,H11-O1-N2-C3 19°; O1-N2-C3-C4 40°; hydrogen bond O1-H···N5 1.85 Å,4.40

Cn1nnc(Cl)c1OC[C@H]1CCCCNCC1:

conformer,shape,relative energy (kcal/mol)
1,C5-C7-O8-C9 -30°; C7-O8-C9-C10 -61°; O8-C9-C10-C11 180°,0.00
2,C5-C7-O8-C9 -59°; C7-O8-C9-C10 175°; O8-C9-C10-C11 174°,0.65
3,C5-C7-O8-C9 -31°; C7-O8-C9-C10 -61°; O8-C9-C10-C11 177°,1.34
4,C5-C7-O8-C9 -6°; C7-O8-C9-C10 -174°; O8-C9-C10-C11 63°,1.35
5,C5-C7-O8-C9 46°; C7-O8-C9-C10 126°; O8-C9-C10-C11 -66°,1.44

CC(C)C/C=C/C(=O)Cc1ccccc1:

conformer,shape,relative energy (kcal/mol)
1,C1-C2-C4-C5 -177°; C2-C4-C5-C6 -121°; C5-C6-C7-O8 177°; C6-C7-C9-C10 -68°; C7-C9-C10-C11 -52°,0.00
2,C1-C2-C4-C5 -61°; C2-C4-C5-C6 -109°; C5-C6-C7-O8 -178°; C6-C7-C9-C10 -69°; C7-C9-C10-C11 133°,0.30
3,C1-C2-C4-C5 173°; C2-C4-C5-C6 119°; C5-C6-C7-O8 1°; C6-C7-C9-C10 -62°; C7-C9-C10-C11 -60°,0.77
4,C1-C2-C4-C5 -62°; C2-C4-C5-C6 122°; C5-C6-C7-O8 -176°; C6-C7-C9-C10 -78°; C7-C9-C10-C11 -50°,0.80
5,C1-C2-C4-C5 -173°; C2-C4-C5-C6 -119°; C5-C6-C7-O8 5°; C6-C7-C9-C10 -59°; C7-C9-C10-C11 -60°,1.01

CC(C)C/C=C\C(=O)Cc1ccccc1:

conformer,shape,relative energy (kcal/mol)
1,C1-C2-C4-C5 -172°; C2-C4-C5-C6 -114°; C5-C6-C7-O8 -20°; C6-C7-C9-C10 -69°; C7-C9-C10-C11 115°,0.00
2,C1-C2-C4-C5 -62°; C2-C4-C5-C6 -85°; C5-C6-C7-O8 11°; C6-C7-C9-C10 -72°; C7-C9-C10-C11 -62°,0.13
3,C1-C2-C4-C5 -64°; C2-C4-C5-C6 110°; C5-C6-C7-O8 -14°; C6-C7-C9-C10 -58°; C7-C9-C10-C11 119°,0.38
4,C1-C2-C4-C5 66°; C2-C4-C5-C6 -100°; C5-C6-C7-O8 -8°; C6-C7-C9-C10 -69°; C7-C9-C10-C11 -59°,0.58

CC(C)NC(=O)Nc1c(F)c(C(=O)c2nnco2)nc2conc12:

conformer,shape,relative energy (kcal/mol)
1,C1-C2-N4-C5 -160°; C2-N4-C5-O6 -1°; N4-C5-N7-C8 8°; C5-N7-C8-C9 167°; C9-C11-C12-O13 -118°; hydrogen bond N4-H···N23 1.85 Å,0.00
2,C1-C2-N4-C5 -78°; C2-N4-C5-O6 1°; N4-C5-N7-C8 -18°; C5-N7-C8-C9 -154°; C9-C11-C12-O13 -119°; hydrogen bond N4-H···N23 1.86 Å,0.01
3,C1-C2-N4-C5 -63°; C2-N4-C5-O6 -1°; N4-C5-N7-C8 2°; C5-N7-C8-C9 176°; C9-C11-C12-O13 -49°; hydrogen bond N4-H···N23 1.84 Å,1.37
4,C1-C2-N4-C5 63°; C2-N4-C5-O6 0°; N4-C5-N7-C8 1°; C5-N7-C8-C9 180°; C9-C11-C12-O13 117°; hydrogen bond N4-H···N23 1.83 Å,1.55
5,C1-C2-N4-C5 76°; C2-N4-C5-O6 4°; N4-C5-N7-C8 -9°; C5-N7-C8-C9 -166°; C9-C11-C12-O13 -37°; hydrogen bond N4-H···N23 1.85 Å,1.68

CN(C)[C@H]1C[C@H]2CNCC[C@H]2c2nn[nH]c21:

conformer,shape,relative energy (kcal/mol)
1,C1-N2-C4-C5 72°; C5 on C6 axial; C12 on C11 equatorial,0.00
2,C1-N2-C4-C5 71°; C5 on C6 axial; C12 on C11 equatorial,1.12
3,C1-N2-C4-C5 157°; C5 on C6 axial; C12 on C11 equatorial,2.57
4,C1-N2-C4-C5 -76°; C5 on C6 axial; C12 on C11 equatorial,3.61
5,C1-N2-C4-C5 33°; C5 on C6 axial; C12 on C11 equatorial,4.72